Computed conformers (gas phase, atoms numbered as in the SMILES, hydrogens last, machine-learned potential, ±0.4 kJ/mol)

C=CO[C@@H](C=C)N(C)C:

conformer	shape	relative energy (kJ/mol)
1	C1-C2-O3-C4 -12°; C2-O3-C4-C5 86°; O3-C4-C5-C6 -1°; O3-C4-N7-C8 -61°	0.0
2	C1-C2-O3-C4 -174°; C2-O3-C4-C5 83°; O3-C4-C5-C6 0°; O3-C4-N7-C8 -62°	2.9
3	C1-C2-O3-C4 -5°; C2-O3-C4-C5 76°; O3-C4-C5-C6 -150°; O3-C4-N7-C8 -64°	6.2
4	C1-C2-O3-C4 179°; C2-O3-C4-C5 171°; O3-C4-C5-C6 -137°; O3-C4-N7-C8 -66°	7.5
5	C1-C2-O3-C4 6°; C2-O3-C4-C5 161°; O3-C4-C5-C6 -136°; O3-C4-N7-C8 165°	8.5

C=CO[C@@H](C=C)OC(F)(F)F:

conformer	shape	relative energy (kJ/mol)
1	C1-C2-O3-C4 -176°; C2-O3-C4-C5 -58°; O3-C4-C5-C6 132°; O3-C4-O7-C8 85°; C4-O7-C8-F9 -59°	0.0
2	C1-C2-O3-C4 4°; C2-O3-C4-C5 164°; O3-C4-C5-C6 -124°; O3-C4-O7-C8 156°; C4-O7-C8-F9 -57°	0.8
3	C1-C2-O3-C4 177°; C2-O3-C4-C5 170°; O3-C4-C5-C6 -127°; O3-C4-O7-C8 139°; C4-O7-C8-F9 58°	0.8
4	C1-C2-O3-C4 170°; C2-O3-C4-C5 169°; O3-C4-C5-C6 -9°; O3-C4-O7-C8 135°; C4-O7-C8-F9 58°	1.5
5	C1-C2-O3-C4 -9°; C2-O3-C4-C5 88°; O3-C4-C5-C6 -126°; O3-C4-O7-C8 90°; C4-O7-C8-F9 -177°	3.4